Conformers, computed (isolated molecules, atoms numbered as in the SMILES, hydrogens last, machine-learned potential, ±0.1 kcal/mol)

O=CCCCCCF

conformer	shape	ΔE (kcal/mol)
1	O1-C2-C3-C4 -1°; C2-C3-C4-C5 180°; C3-C4-C5-C6 179°; C4-C5-C6-C7 179°; C5-C6-C7-F8 62°	0.00
2	O1-C2-C3-C4 -7°; C2-C3-C4-C5 -74°; C3-C4-C5-C6 178°; C4-C5-C6-C7 176°; C5-C6-C7-F8 62°	0.37
3	O1-C2-C3-C4 -1°; C2-C3-C4-C5 -177°; C3-C4-C5-C6 -66°; C4-C5-C6-C7 -177°; C5-C6-C7-F8 -64°	0.64
4	O1-C2-C3-C4 4°; C2-C3-C4-C5 69°; C3-C4-C5-C6 64°; C4-C5-C6-C7 174°; C5-C6-C7-F8 180°	0.90
5	O1-C2-C3-C4 -3°; C2-C3-C4-C5 -73°; C3-C4-C5-C6 174°; C4-C5-C6-C7 68°; C5-C6-C7-F8 -70°	0.95

O=C(CCl)OC(=O)Cc1ccc(F)cc1

conformer	shape	ΔE (kcal/mol)
1	O1-C2-C3-Cl4 -135°; O1-C2-O5-C6 -142°; C2-O5-C6-O7 17°; O5-C6-C8-C9 76°; C6-C8-C9-C10 86°	0.00
2	O1-C2-C3-Cl4 -119°; O1-C2-O5-C6 17°; C2-O5-C6-O7 -141°; O5-C6-C8-C9 42°; C6-C8-C9-C10 -118°	0.39
3	O1-C2-C3-Cl4 -136°; O1-C2-O5-C6 -140°; C2-O5-C6-O7 15°; O5-C6-C8-C9 -81°; C6-C8-C9-C10 -79°	0.99
4	O1-C2-C3-Cl4 -122°; O1-C2-O5-C6 -17°; C2-O5-C6-O7 138°; O5-C6-C8-C9 -38°; C6-C8-C9-C10 -64°	1.58

C#CCOC(=O)[C@H](O)F

conformer	shape	ΔE (kcal/mol)
1	C2-C3-O4-C5 -81°; C3-O4-C5-O6 0°; O4-C5-C7-O8 -162°; C5-C7-O8-H14 -28°; hydrogen bond O8-H···O6 2.16 Å	0.00
2	C2-C3-O4-C5 -179°; C3-O4-C5-O6 2°; O4-C5-C7-O8 -159°; C5-C7-O8-H14 -30°; hydrogen bond O8-H···O6 2.18 Å	0.06
3	C2-C3-O4-C5 80°; C3-O4-C5-O6 3°; O4-C5-C7-O8 -160°; C5-C7-O8-H14 -29°; hydrogen bond O8-H···O6 2.17 Å	0.16

CC#CCSSCS

conformer	shape	ΔE (kcal/mol)
1	C3-C4-S5-S6 73°; C4-S5-S6-C7 -79°; S5-S6-C7-S8 -50°; S6-C7-S8-H16 64°	0.00
2	C3-C4-S5-S6 -58°; C4-S5-S6-C7 90°; S5-S6-C7-S8 -154°; S6-C7-S8-H16 61°	0.05
3	C3-C4-S5-S6 68°; C4-S5-S6-C7 -88°; S5-S6-C7-S8 -173°; S6-C7-S8-H16 67°	0.34
4	C3-C4-S5-S6 -176°; C4-S5-S6-C7 97°; S5-S6-C7-S8 -59°; S6-C7-S8-H16 71°	0.76
5	C3-C4-S5-S6 -68°; C4-S5-S6-C7 89°; S5-S6-C7-S8 64°; S6-C7-S8-H16 63°	1.03

C=C[C@H](O/C=C/C#N)SC

conformer	shape	ΔE (kcal/mol)
1	C1-C2-C3-O4 7°; C2-C3-O4-C5 172°; C3-O4-C5-C6 178°; C2-C3-S9-C10 61°	0.00
2	C1-C2-C3-O4 7°; C2-C3-O4-C5 160°; C3-O4-C5-C6 4°; C2-C3-S9-C10 60°	0.15
3	C1-C2-C3-O4 -7°; C2-C3-O4-C5 -69°; C3-O4-C5-C6 178°; C2-C3-S9-C10 -173°	0.68
4	C1-C2-C3-O4 -115°; C2-C3-O4-C5 -65°; C3-O4-C5-C6 171°; C2-C3-S9-C10 -177°	1.51
5	C1-C2-C3-O4 -135°; C2-C3-O4-C5 80°; C3-O4-C5-C6 -4°; C2-C3-S9-C10 -178°	1.62

CS(=O)(=O)[C@]1(C(=O)[C@H]2C[C@H]2/C=N/c2cncnn2)CCNC1

conformer	shape	ΔE (kcal/mol)
1	C1-S2-C5-C6 61°; S2-C5-C6-O7 -112°; C5-C6-C8-C9 159°; C9-C10-C11-N12 -159°; C11-N12-C13-C14 146°	0.00
2	C1-S2-C5-C6 57°; S2-C5-C6-O7 -119°; C5-C6-C8-C9 161°; C9-C10-C11-N12 -149°; C11-N12-C13-C14 -141°	0.02
3	C1-S2-C5-C6 72°; S2-C5-C6-O7 -111°; C5-C6-C8-C9 170°; C9-C10-C11-N12 -13°; C11-N12-C13-C14 144°	2.19
4	C1-S2-C5-C6 56°; S2-C5-C6-O7 -116°; C5-C6-C8-C9 157°; C9-C10-C11-N12 -159°; C11-N12-C13-C14 149°	3.12
5	C1-S2-C5-C6 173°; S2-C5-C6-O7 -122°; C5-C6-C8-C9 178°; C9-C10-C11-N12 -4°; C11-N12-C13-C14 -139°	3.37